# Conformers (calculated, gas phase, atoms numbered as in the SMILES, hydrogens last, from a machine-learned potential, ±0.1 kcal/mol)

## CCN1[C@H]2C[C@H](S)C[C@@H]2[C@H]2[C@@H](C)[C@@H](NC)[C@@H](NN)S[C@@H]21

conformer	shape	relative energy (kcal/mol)
1	C1-C2-N3-C4 175°; C5-C6-S7-H30 68°; C11-C13-N14-C15 -61°; C13-C16-N17-N18 -160°; C16-N17-N18-H46 -79°; C9 on C10 equatorial; C12 on C11 axial; N14 on C13 equatorial; N17 on C16 axial; N3 on C20 equatorial	0.00
2	C1-C2-N3-C4 -160°; C5-C6-S7-H30 -174°; C11-C13-N14-C15 -72°; C13-C16-N17-N18 -165°; C16-N17-N18-H46 35°; C9 on C10 equatorial; C12 on C11 axial; N14 on C13 equatorial; N17 on C16 axial; N3 on C20 equatorial	2.04
3	C1-C2-N3-C4 -76°; C5-C6-S7-H30 -63°; C11-C13-N14-C15 -61°; C13-C16-N17-N18 -160°; C16-N17-N18-H46 -79°; C9 on C10 equatorial; C12 on C11 axial; N14 on C13 equatorial; N17 on C16 axial; N3 on C20 equatorial	2.17
4	C1-C2-N3-C4 51°; C5-C6-S7-H30 -174°; C11-C13-N14-C15 -160°; C13-C16-N17-N18 -156°; C16-N17-N18-H46 -61°; C9 on C10 equatorial; C12 on C11 axial; N14 on C13 equatorial; N17 on C16 axial; N3 on C20 equatorial; hydrogen bond N17-H···N14 2.28 Å	3.07
5	C1-C2-N3-C4 -66°; C5-C6-S7-H30 -63°; C11-C13-N14-C15 -175°; C13-C16-N17-N18 -159°; C16-N17-N18-H46 -163°; C9 on C10 equatorial; C12 on C11 axial; N14 on C13 equatorial; N17 on C16 axial; N3 on C20 equatorial	4.22

## CCN1[C@H]2N[C@H]2C[C@]1(C(=O)O)N(C)c1nnco1

conformer	shape	relative energy (kcal/mol)
1	C1-C2-N3-C4 73°; C7-C8-C9-O10 -132°; C8-C9-O11-H29 6°; C7-C8-N12-C13 -154°; C8-N12-C14-N15 -20°; hydrogen bond O11-H···N5 1.74 Å	0.00
2	C1-C2-N3-C4 75°; C7-C8-C9-O10 -125°; C8-C9-O11-H29 6°; C7-C8-N12-C13 58°; C8-N12-C14-N15 9°; hydrogen bond O11-H···N5 1.74 Å	4.23
3	C1-C2-N3-C4 59°; C7-C8-C9-O10 -157°; C8-C9-O11-H29 177°; C7-C8-N12-C13 -77°; C8-N12-C14-N15 1°	5.55
4	C1-C2-N3-C4 152°; C7-C8-C9-O10 -155°; C8-C9-O11-H29 176°; C7-C8-N12-C13 -73°; C8-N12-C14-N15 1°	6.17
5	C1-C2-N3-C4 57°; C7-C8-C9-O10 -153°; C8-C9-O11-H29 175°; C7-C8-N12-C13 -85°; C8-N12-C14-N15 -162°	7.29

## CCN1[C@H]2N[C@H]2C[C@@]1(C(=O)O)N(C)c1nnco1

conformer	shape	relative energy (kcal/mol)
1	C1-C2-N3-C4 -58°; C7-C8-C9-O10 75°; C8-C9-O11-H29 -6°; C7-C8-N12-C13 20°; C8-N12-C14-N15 -21°; hydrogen bond O11-H···N3 1.91 Å	0.00
2	C1-C2-N3-C4 -67°; C7-C8-C9-O10 -28°; C8-C9-O11-H29 177°; C7-C8-N12-C13 76°; C8-N12-C14-N15 -4°	0.49
3	C1-C2-N3-C4 -66°; C7-C8-C9-O10 -30°; C8-C9-O11-H29 -9°; C7-C8-N12-C13 82°; C8-N12-C14-N15 148°	2.26
4	C1-C2-N3-C4 -78°; C7-C8-C9-O10 -99°; C8-C9-O11-H29 -179°; C7-C8-N12-C13 54°; C8-N12-C14-N15 -2°	2.86
5	C1-C2-N3-C4 -70°; C7-C8-C9-O10 -100°; C8-C9-O11-H29 -180°; C7-C8-N12-C13 64°; C8-N12-C14-N15 -1°	3.14

## CCN1CC(C#C[C@H]2COC[C@H](OC(F)(F)F)[C@H]2SC)C1

conformer	shape	relative energy (kcal/mol)
1	C1-C2-N3-C4 -175°; C11-C12-O13-C14 101°; C12-O13-C14-F15 -177°; C12-C18-S19-C20 -89°; C7 on C8 axial; O13 on C12 equatorial; S19 on C18 equatorial	0.00
2	C1-C2-N3-C4 -70°; C11-C12-O13-C14 100°; C12-O13-C14-F15 63°; C12-C18-S19-C20 -90°; C7 on C8 axial; O13 on C12 equatorial; S19 on C18 equatorial	1.37
3	C1-C2-N3-C4 175°; C11-C12-O13-C14 104°; C12-O13-C14-F15 64°; C12-C18-S19-C20 173°; C7 on C8 axial; O13 on C12 equatorial; S19 on C18 equatorial	2.53
4	C1-C2-N3-C4 -70°; C11-C12-O13-C14 104°; C12-O13-C14-F15 63°; C12-C18-S19-C20 173°; C7 on C8 axial; O13 on C12 equatorial; S19 on C18 equatorial	2.67
5	C1-C2-N3-C4 -71°; C11-C12-O13-C14 101°; C12-O13-C14-F15 -56°; C12-C18-S19-C20 57°; C7 on C8 axial; O13 on C12 equatorial; S19 on C18 equatorial	2.82

## CCN1CC(C#C[C@H]2COC[C@@H](OC(F)(F)F)[C@H]2SC)C1

conformer	shape	relative energy (kcal/mol)
1	C1-C2-N3-C4 -70°; C11-C12-O13-C14 -106°; C12-O13-C14-F15 -62°; C12-C18-S19-C20 92°; C7 on C8 equatorial; O13 on C12 equatorial; S19 on C18 axial	0.00
2	C1-C2-N3-C4 -70°; C11-C12-O13-C14 -157°; C12-O13-C14-F15 -61°; C12-C18-S19-C20 -134°	1.47
3	C1-C2-N3-C4 176°; C11-C12-O13-C14 -156°; C12-O13-C14-F15 -179°; C12-C18-S19-C20 -135°	2.69
4	C1-C2-N3-C4 -175°; C11-C12-O13-C14 -119°; C12-O13-C14-F15 -59°; C12-C18-S19-C20 -81°	3.94
5	C1-C2-N3-C4 -70°; C11-C12-O13-C14 -92°; C12-O13-C14-F15 179°; C12-C18-S19-C20 -61°	4.35

## CCN1C[C@H](/C=N/O)[C@H]2CCCCO[C@@H]2C1

conformer	shape	relative energy (kcal/mol)
1	C1-C2-N3-C4 -69°; C4-C5-C6-N7 -109°; C6-N7-O8-H26 180°; C2 on N3 equatorial; C6 on C5 equatorial; C10 on C9 equatorial; O14 on C15 equatorial	0.00
2	C1-C2-N3-C4 63°; C4-C5-C6-N7 116°; C6-N7-O8-H26 -180°; C2 on N3 equatorial; C6 on C5 equatorial; C10 on C9 equatorial; O14 on C15 equatorial	0.19
3	C1-C2-N3-C4 168°; C4-C5-C6-N7 113°; C6-N7-O8-H26 -179°; C2 on N3 axial; C6 on C5 equatorial; C10 on C9 equatorial; O14 on C15 equatorial	0.26
4	C1-C2-N3-C4 -70°; C4-C5-C6-N7 -6°; C6-N7-O8-H26 -180°; C2 on N3 equatorial; C6 on C5 equatorial; C10 on C9 equatorial; O14 on C15 equatorial	0.86
5	C1-C2-N3-C4 68°; C4-C5-C6-N7 113°; C6-N7-O8-H26 -180°; C2 on N3 axial; C6 on C5 equatorial; C10 on C9 equatorial; O14 on C15 equatorial	1.17